## Proton affinities of FCC=CC=NC(F)F, calculated (isolated molecules, 298.15 K, ±2 kJ/mol)

ion formed,atom,proton affinity (kJ/mol)
FCC=CC=[NH+]C(F)F,N,883.7